# Conformers, calculated (isolated molecules, atoms numbered as in the SMILES, hydrogens last, ±0.4 kJ/mol)

## CC(C)(C)c1ccccc1C#Cc1c[nH]nc1C#C[Si](C)(C)C

| conformer | shape | energy above the lowest (kJ/mol) |
| --- | --- | --- |
| 1 | C1-C2-C5-C6 120° | 0.0 |
| 2 | C1-C2-C5-C6 0° | 1.8 |
| 3 | C1-C2-C5-C6 0° | 2.1 |
| 4 | C1-C2-C5-C6 119° | 2.5 |
| 5 | C1-C2-C5-C6 119° | 5.6 |

## COC(=O)c1cnccc1OCc1ccccc1

| conformer | shape | energy above the lowest (kJ/mol) |
| --- | --- | --- |
| 1 | C1-O2-C3-O4 1°; O2-C3-C5-C6 34°; C9-C10-O11-C12 13°; C10-O11-C12-C13 69°; O11-C12-C13-C14 -148° | 0.0 |
| 2 | C1-O2-C3-O4 1°; O2-C3-C5-C6 32°; C9-C10-O11-C12 15°; C10-O11-C12-C13 68°; O11-C12-C13-C14 33° | 0.1 |
| 3 | C1-O2-C3-O4 2°; O2-C3-C5-C6 -145°; C9-C10-O11-C12 5°; C10-O11-C12-C13 70°; O11-C12-C13-C14 -152° | 0.8 |
| 4 | C1-O2-C3-O4 1°; O2-C3-C5-C6 -158°; C9-C10-O11-C12 4°; C10-O11-C12-C13 177°; O11-C12-C13-C14 -19° | 2.4 |
| 5 | C1-O2-C3-O4 1°; O2-C3-C5-C6 -151°; C9-C10-O11-C12 1°; C10-O11-C12-C13 -73°; O11-C12-C13-C14 -25° | 2.5 |